Conformers, calculated (gas phase, atoms numbered as in the SMILES, hydrogens last, machine-learned potential, ±0.4 kJ/mol)

O=C(CC1CCC1)C[C@H](O)c1ccncc1

conformer: shape, relative energy (kJ/mol)
- 1: O1-C2-C3-C4 102°; C2-C3-C4-C5 -168°; O1-C2-C8-C9 -39°; C2-C8-C9-O10 63°; C8-C9-O10-H29 -45°; hydrogen bond O10-H···O1 1.94 Å, 0.0
- 2: O1-C2-C3-C4 79°; C2-C3-C4-C5 70°; O1-C2-C8-C9 0°; C2-C8-C9-O10 -60°; C8-C9-O10-H29 64°; hydrogen bond O10-H···O1 2.09 Å, 0.4
- 3: O1-C2-C3-C4 4°; C2-C3-C4-C5 74°; O1-C2-C8-C9 -59°; C2-C8-C9-O10 66°; C8-C9-O10-H29 -38°; hydrogen bond O10-H···O1 1.98 Å, 1.5
- 4: O1-C2-C3-C4 -5°; C2-C3-C4-C5 -173°; O1-C2-C8-C9 -52°; C2-C8-C9-O10 65°; C8-C9-O10-H29 -40°; hydrogen bond O10-H···O1 1.94 Å, 5.0
- 5: O1-C2-C3-C4 -114°; C2-C3-C4-C5 63°; O1-C2-C8-C9 -43°; C2-C8-C9-O10 64°; C8-C9-O10-H29 -43°; hydrogen bond O10-H···O1 1.93 Å, 5.3

O=C(C[C@H]1CO1)C[C@@H](O)c1ccco1

- 1: O1-C2-C3-C4 82°; C2-C3-C4-C5 -37°; O1-C2-C7-C8 -7°; C2-C7-C8-O9 62°; C7-C8-O9-H23 -63°; hydrogen bond O9-H···O1 2.09 Å, 0.0
- 2: O1-C2-C3-C4 -108°; C2-C3-C4-C5 -152°; O1-C2-C7-C8 29°; C2-C7-C8-O9 -63°; C7-C8-O9-H23 54°; hydrogen bond O9-H···O1 2.01 Å, 0.3
- 3: O1-C2-C3-C4 -100°; C2-C3-C4-C5 -147°; O1-C2-C7-C8 -5°; C2-C7-C8-O9 62°; C7-C8-O9-H23 -65°; hydrogen bond O9-H···O1 2.10 Å, 1.3
- 4: O1-C2-C3-C4 -23°; C2-C3-C4-C5 -151°; O1-C2-C7-C8 -11°; C2-C7-C8-O9 64°; C7-C8-O9-H23 -62°; hydrogen bond O9-H···O1 2.09 Å, 1.4
- 5: O1-C2-C3-C4 9°; C2-C3-C4-C5 95°; O1-C2-C7-C8 32°; C2-C7-C8-O9 -64°; C7-C8-O9-H23 53°; hydrogen bond O9-H···O1 2.00 Å, 1.4

O=C(CCCO)C[C@H](O)CCO

- 1: O1-C2-C3-C4 17°; C2-C3-C4-C5 81°; C3-C4-C5-O6 -49°; C4-C5-O6-H19 -51°; O1-C2-C7-C8 21°; hydrogen bond O9-H···O1 2.01 Å, 0.0
- 2: O1-C2-C3-C4 13°; C2-C3-C4-C5 71°; C3-C4-C5-O6 180°; C4-C5-O6-H19 -62°; O1-C2-C7-C8 15°; hydrogen bond O9-H···O1 2.00 Å; hydrogen bond O12-H···O9 1.96 Å, 7.2
- 3: O1-C2-C3-C4 5°; C2-C3-C4-C5 179°; C3-C4-C5-O6 -59°; C4-C5-O6-H19 -59°; O1-C2-C7-C8 -73°; hydrogen bond O9-H···O12 1.95 Å, 9.3
- 4: O1-C2-C3-C4 -126°; C2-C3-C4-C5 174°; C3-C4-C5-O6 -178°; C4-C5-O6-H19 -67°; O1-C2-C7-C8 3°; hydrogen bond O9-H···O1 2.05 Å; hydrogen bond O12-H···O9 1.96 Å, 12.2
- 5: O1-C2-C3-C4 -101°; C2-C3-C4-C5 62°; C3-C4-C5-O6 -180°; C4-C5-O6-H19 -67°; O1-C2-C7-C8 14°; hydrogen bond O9-H···O1 2.03 Å, 12.5